**Computed enthalpies of isomers (gas phase, 298.15 K)**

**C5H10F2NP (±0.19 kcal/mol)**

isomer	relative enthalpy (kcal/mol)
CP(C)/C=N\CC(F)F	2.7
CP(C)/C=N/CC(F)F	0.0

**C9H16N2O2 (±0.6 kcal/mol)**

isomer	relative enthalpy (kcal/mol)
CC(=O)N[C@H]1CC[C@H](N(C)C)C1=O	17.5
CN(C)[C@H]1C[C@H](C(N)=O)CCC1=O	11.9
CC(=O)N[C@H]1CCC(=O)[C@@H](CN)C1	1.3
CC(=O)N[C@H]1C[C@@H](CN)CCC1=O	0.0

**C9H18O2 (±0.2 kcal/mol)**

isomer	relative enthalpy (kcal/mol)
C[C@H]1COC[C@@H](C(C)(C)O)C1	0.1
C[C@H]1COC[C@H](C(C)(C)O)C1	0.0

**C11H16O (±0.2 kcal/mol)**

isomer	relative enthalpy (kcal/mol)
C=CC/C=C/C=C\C=C/CCO	2.7
C=CC/C=C/C=C/C=C\CCO	2.1
C=CC/C=C/C=C\C=C\CCO	1.2
C=CC/C=C/C=C/C=C/CCO	0.0